# Computed bonds broken and formed (isolated molecules, 298.15 K, bond dissociation enthalpies in kJ/mol, machine-learned potential, ±2 kJ/mol)

C=CCOC(=O)CC#N + hydrogen fluoride (F) -> C=CCF + N#CCC(=O)O
Broken: C-O in C=CCOC(=O)CC#N 319.2, F-H in hydrogen fluoride (F) 570.3
Formed: C-F in C=CCF 407.0, O-H in N#CCC(=O)O 465.9
ΔH = 889.5 - 872.9 = 16.6 kJ/mol

C=CCOC(=O)CC(C)C + hydrogen ([H][H]) -> C=CCOC=O + isobutane (CC(C)C)
Broken: C-C in C=CCOC(=O)CC(C)C 393.3, H-H in hydrogen ([H][H]) 435.4
Formed: C-H in C=CCOC=O 414.1, C-H in isobutane (CC(C)C) 425.8
ΔH = 828.7 - 839.9 = -11.2 kJ/mol

C=CCOC(=O)CC(F)(F)F + water (O) -> vinyl alcohol (C=CO) + COC(=O)CC(F)(F)F
Broken: C-C in C=CCOC(=O)CC(F)(F)F 418.4, O-H in water (O) 496.4
Formed: C-O in vinyl alcohol (C=CO) 458.8, C-H in COC(=O)CC(F)(F)F 418.4
ΔH = 914.8 - 877.2 = 37.6 kJ/mol

C=CCOC(=O)CC1CCC1 + water (O) -> hydroxymethylcyclobutane (OCC1CCC1) + C=CCOC=O
Broken: C-C in C=CCOC(=O)CC1CCC1 388.4, O-H in water (O) 496.4
Formed: C-O in hydroxymethylcyclobutane (OCC1CCC1) 389.5, C-H in C=CCOC=O 414.1
ΔH = 884.8 - 803.6 = 81.2 kJ/mol

C=CCOC(=O)CC1CO1 + chloromethane (CCl) -> CCOC(=O)CC1CO1 + vinyl chloride (C=CCl)
Broken: C-C in C=CCOC(=O)CC1CO1 416.4, C-Cl in chloromethane (CCl) 349.7
Formed: C-C in CCOC(=O)CC1CO1 378.5, C-Cl in vinyl chloride (C=CCl) 396.0
ΔH = 766.1 - 774.5 = -8.4 kJ/mol

C=CCOC(=O)CCC + hydrogen sulfide (S) -> C=CCS + CCCC(=O)O
Broken: C-O in C=CCOC(=O)CCC 308.3, S-H in hydrogen sulfide (S) 380.5
Formed: C-S in C=CCS 252.7, O-H in CCCC(=O)O 458.2
ΔH = 688.8 - 710.9 = -22.1 kJ/mol

C=CCOC(=O)CCC(=O)O + hydrogen ([H][H]) -> C=CCOC=O + propionic acid (CCC(=O)O)
Broken: C-C in C=CCOC(=O)CCC(=O)O 395.4, H-H in hydrogen ([H][H]) 435.4
Formed: C-H in C=CCOC=O 414.1, C-H in propionic acid (CCC(=O)O) 426.3
ΔH = 830.8 - 840.4 = -9.6 kJ/mol